Computed geometry and vibrations of N[C@@H]1[C@H](Br)[C@@H](CSc2cnnc3ncccc23)[C@@H]1S(N)(=O)=O, C12H14BrN5O2S2 (isolated molecules, Å, at the energy minimum):

Frequencies (harmonic, cm-1): 11, 27, 34, 43, 74, 94, 104, 127, 160, 168, 175, 198, 217, 219, 241, 271, 280, 302, 343, 362, 383, 397, 418, 426, 443, 475, 476, 490, 533, 547, 556, 572, 581, 666, 670, 673, 690, 739, 767, 794, 800, 836, 848, 860, 865, 884, 897, 909, 947, 957, 976, 993, 1007, 1008, 1045, 1051, 1094, 1108, 1120, 1144, 1160, 1168, 1170, 1174, 1182, 1200, 1210, 1246, 1258, 1270, 1276, 1291, 1294, 1317, 1319, 1387, 1408, 1411, 1425, 1432, 1444, 1474, 1512, 1559, 1560, 1596, 1652, 1663, 3052, 3076, 3102, 3105, 3108, 3116, 3163, 3200, 3202, 3216, 3481, 3492, 3579, 3623
Zero-point energy: 704 kJ/mol
Entropy at 298.15 K (vibrations below 60 cm^-1 counted as 60): 617.3 J/(mol K)
Rotational constants (GHz): 0.297, 0.155, 0.127

36
N[C@@H]1[C@H](Br)[C@@H](CSc2cnnc3ncccc23)[C@@H]1S(N)(=O)=O
C -2.1205 -1.4189 -0.1727
O 1.5924 0.2594 -0.2364
H -1.4092 -2.8994 -2.3788
H 1.0023 -3.1994 -2.4853
H 3.7268 -1.8286 0.3852
H 3.2590 -1.5582 -1.2351
N 1.5857 -1.2423 -2.7931
O 1.5570 -1.3780 1.6164
H -2.2923 -2.4733 0.0513
Br -1.4629 -0.9868 -3.9351
S 1.6524 -1.0986 0.2182
N -1.4434 3.7306 0.3157
C -1.7105 1.0441 1.0080
C 0.4152 -1.9902 -0.6929
C -0.7679 1.8369 1.6974
H -3.0061 -1.0434 -0.6841
N -2.2863 2.9717 -0.3208
C 0.9595 2.2626 3.2857
H 0.1028 0.3239 2.9852
C 0.1034 1.3691 2.7119
N 2.9928 -1.8734 -0.3079
N 0.1699 4.0759 1.8997
C -0.8961 -1.2446 -1.0364
C -0.8568 -1.9626 -2.3900
C 0.9455 3.6114 2.8468
S -1.9413 -0.6454 1.4547
H 1.6197 4.3259 3.3039
H 1.5672 -1.3200 -3.8019
H -3.1780 1.1439 -0.5656
C 0.6711 -2.1995 -2.2170
C -0.6850 3.1943 1.3130
H -0.6691 -0.1864 -1.1763
H 1.3253 -0.2907 -2.5587
H 0.2554 -2.9345 -0.1751
C -2.4321 1.6668 0.0155
H 1.6542 1.9576 4.0543